**Geometry (calculated, gas phase, Å, at the energy minimum)**

26
C10H13NOS
H 2.625 2.357 1.448
C 1.469 0.515 1.029
H 4.177 1.706 -0.568
C 3.322 1.163 -0.205
H -3.181 -2.046 1.328
N -1.649 -0.690 -0.279
H 0.658 -2.109 -0.992
C -2.454 -1.635 2.023
C -1.254 -0.086 -1.542
H 0.704 0.586 1.788
C 0.624 -1.707 0.021
H -0.368 3.281 -1.539
H -0.252 -0.370 -1.876
O -1.127 -1.902 1.573
C 1.526 -0.511 0.129
H 0.957 -2.495 0.695
C -0.806 -1.370 0.374
C -1.325 1.407 -1.431
H -2.620 -0.563 2.104
C 2.501 1.475 0.840
H -1.964 -0.425 -2.299
H -2.532 -2.114 2.993
H -2.289 1.820 -1.160
H 0.696 1.805 -1.871
S 2.841 -0.299 -0.958
C -0.279 2.208 -1.626

Structure: C=CC/N=C(\Cc1cccs1)OC

53
C20H30N2O
C 0.326 1.494 3.003
H -0.205 0.419 -5.926
H -0.554 1.748 3.578
H -3.700 -0.906 2.629
C -1.555 -0.958 0.386
N -0.633 -0.487 -1.881
N -0.197 0.099 -4.081
H -0.531 -2.935 2.041
C 3.026 1.899 -1.149
H -1.955 -3.978 2.094
C -0.468 -2.755 -0.843
H -0.414 1.865 -0.837
H 1.620 4.139 -1.498
H 1.396 -0.156 -2.195
H 1.188 0.267 4.545
H 0.563 4.058 -0.092
C -1.439 -3.220 1.502
C -1.288 -1.457 -1.012
H -0.299 2.637 1.315
C 2.571 0.871 1.504
H -0.403 -4.631 0.210
C 1.597 1.694 0.938
H -1.822 -1.039 -3.506
H -0.603 -0.748 0.886
C 0.626 0.108 -1.466
C -1.087 -3.787 0.116
H -2.004 -4.179 -0.333
H 3.219 0.828 -1.194
C -0.923 -0.505 -3.211
H 2.307 4.215 0.131
H 3.025 2.277 -2.172
H -3.173 -2.315 0.667
H -2.245 -1.696 -1.486
H 0.522 2.083 -2.308
H -1.960 -0.606 2.887
H 0.906 -0.331 -0.509
O -0.801 -0.076 -5.362
C 2.427 0.360 2.793
C 1.533 3.752 -0.482
H 3.457 0.615 0.942
H 3.198 -0.277 3.203
H 0.523 -2.476 -0.470
H -3.486 0.076 0.301
C 1.302 0.665 3.547
H 3.851 2.371 -0.614
C -2.574 0.079 0.899
C -2.285 -2.001 1.229
C -2.727 -0.842 2.147
C 0.475 1.999 1.718
H -0.317 -3.211 -1.824
C 1.687 2.228 -0.490
H -2.236 1.101 1.049
C 0.537 1.624 -1.318

Structure: CC(C)(CCN(/C=N/O)[C@H]1CCC[C@H]2CC[C@@H]21)c1ccccc1

53
C20H30N2O
C -1.768 -1.407 0.119
C -1.090 -2.011 1.348
C -2.842 -0.524 0.276
H -0.172 -3.736 0.395
H -1.351 2.350 0.320
H -1.464 2.350 4.134
H 4.501 2.215 -0.839
H -3.145 -0.213 1.267
H 0.601 -3.226 1.892
H -2.985 -2.370 2.364
C -2.116 -2.934 2.025
H -4.351 0.666 -0.665
H -1.800 -1.563 -3.282
C -0.933 1.918 1.216
C 2.159 1.324 -0.295
H 0.664 0.346 -3.063
O -0.935 1.887 3.482
C 3.420 0.764 0.401
H 0.210 1.968 -3.540
H 5.027 0.555 -1.210
H 2.163 2.410 -0.147
C 0.124 -2.865 0.980
C -3.529 -0.019 -0.820
H 0.693 -0.211 -0.518
C -3.163 -0.390 -2.111
C 4.190 1.171 -0.891
C 2.238 1.785 -2.776
H -3.699 -0.001 -2.965
H -0.996 1.283 -1.524
H 2.708 -0.053 -1.818
H -1.669 -3.427 2.889
H 2.351 2.861 -2.614
H -0.360 -1.491 3.283
C -2.099 -1.264 -2.286
H -1.554 -0.368 2.693
N 0.071 1.020 1.029
H 3.383 -0.323 0.491
N -1.512 2.378 2.272
H 2.691 1.544 -3.739
H 0.039 2.677 -1.205
C -1.412 -1.766 -1.182
C 0.720 0.857 -0.275
H 0.869 -2.313 0.407
C 0.749 1.400 -2.781
H -0.591 -2.448 -1.352
H 1.295 -0.517 1.631
H 0.767 0.515 2.943
H 3.722 1.200 1.350
C 0.042 1.606 -1.430
C 2.842 1.019 -1.626
C 0.439 0.022 2.033
C -0.684 -0.949 2.389
H -2.460 -3.699 1.328

Structure: CC(C)(CCN(/C=N\O)[C@H]1CCC[C@H]2CC[C@@H]21)c1ccccc1

21
C5H9NO5S
C 0.848 2.802 1.131
O 1.061 1.589 -0.937
O 1.196 0.487 1.025
H 1.439 -0.600 -0.721
H -0.379 -1.609 1.563
C 1.204 -0.750 0.331
O -1.665 0.648 0.404
H -2.133 -0.085 -2.341
H -0.395 0.205 -2.035
H -0.167 2.758 1.522
S -1.579 -0.652 -0.190
H -1.010 -1.474 -2.308
H 1.539 2.787 1.969
H 1.977 -1.363 0.790
H 0.975 3.701 0.539
C -1.222 -0.488 -1.904
C -0.131 -1.467 0.509
C 1.045 1.603 0.266
O -2.648 -1.591 -0.030
N -0.005 -2.791 -0.177
O 0.051 -3.711 0.595

Structure: CC(=O)OC[C@H](N=O)S(C)(=O)=O